Calculated conformers of Cc1cccc(NC(=O)CC2CC2)c1 (isolated molecules, atoms numbered as in the SMILES, hydrogens last, ±0.4 kJ/mol)

| conformer | shape | ΔE (kJ/mol) |
| --- | --- | --- |
| 1 | C5-C6-N7-C8 177°; C6-N7-C8-O9 2°; N7-C8-C10-C11 -24°; C8-C10-C11-C12 154° | 0.00 |
| 2 | C5-C6-N7-C8 2°; C6-N7-C8-O9 -1°; N7-C8-C10-C11 21°; C8-C10-C11-C12 -154° | 0.56 |
| 3 | C5-C6-N7-C8 175°; C6-N7-C8-O9 3°; N7-C8-C10-C11 -161°; C8-C10-C11-C12 87° | 6.10 |
| 4 | C5-C6-N7-C8 176°; C6-N7-C8-O9 3°; N7-C8-C10-C11 89°; C8-C10-C11-C12 146° | 6.20 |
| 5 | C5-C6-N7-C8 6°; C6-N7-C8-O9 -4°; N7-C8-C10-C11 161°; C8-C10-C11-C12 -87° | 6.66 |